Computed bond lengths and angles of NC(=O)C[C@H](O)[C@@H](O)F (gas phase, atoms numbered as in the SMILES, hydrogens last)

bond	length (Å)
N1-C2	1.348
C2=O3	1.225
C2-C4	1.508
C4-C5	1.536
C5-O6	1.415
C5-C7	1.526
C7-O8	1.351
C7-F9	1.414
N1-H10	1.001
N1-H11	1.004
C4-H12	1.092
C4-H13	1.089
C5-H14	1.090
O6-H15	0.962
C7-H16	1.088
O8-H17	0.979

angle	value (degrees)
N1-C2-O3	121.2
N1-C2-C4	116.0
O3-C2-C4	122.8
C2-C4-C5	114.8
C4-C5-O6	109.1
C4-C5-C7	114.1
O6-C5-C7	108.5
C5-C7-O8	116.6
C5-C7-F9	105.0
O8-C7-F9	110.6